Deprotonation enthalpies of CC(C)C1CCN(S(C)(=O)=O)C(=O)C1, calculated (isolated molecules, 298.15 K, machine-learned potential, ±2 kJ/mol)

ion formed,atom,deprotonation enthalpy (kJ/mol)
CC(C)C1[CH-]C(=O)N(S(C)(=O)=O)CC1,C,1487.0
[CH2-]S(=O)(=O)N1CCC(C(C)C)CC1=O,C,1510.5